Reaction energies (calculated, isolated molecules, 298.15 K, from a machine-learned potential, ±4 kJ/mol):

{"reaction": "COCC(Cc1ccc(Cl)cc1)OC(C)=O + nitric acid, O[N+](=O)[O-] = COCC(Cc1ccc(Cl)c([N+](=O)[O-])c1)OC(C)=O + water, O", "heat_of_reaction_kj_per_mol": -103}
{"reaction": "COCC(Cc1ccc(Cl)cc1)OC(C)=O + chlorine, ClCl = COCC(Cl)(Cc1ccc(Cl)cc1)OC(C)=O + hydrogen chloride, Cl", "heat_of_reaction_kj_per_mol": -119}
{"reaction": "COCC(Cc1ccc(Cl)cc1)OC(C)=O + chlorine, ClCl = COCC(Cc1ccc(Cl)cc1)OC(=O)CCl + hydrogen chloride, Cl", "heat_of_reaction_kj_per_mol": -96}
{"reaction": "COCC(Cc1ccc(Cl)cc1)OC(C)=O + chlorine, ClCl = COCC(Cc1ccc(Cl)cc1Cl)OC(C)=O + hydrogen chloride, Cl", "heat_of_reaction_kj_per_mol": -123}
{"reaction": "COCC(Cc1ccc(Cl)cc1)OC(C)=O + water, O = acetic acid, CC(=O)O + COCC(O)Cc1ccc(Cl)cc1", "heat_of_reaction_kj_per_mol": 10}
{"reaction": "COCC(Cc1ccc(Cl)cc1)OC(C)=O + chlorine, ClCl = COCC(Cc1ccc(Cl)c(Cl)c1)OC(C)=O + hydrogen chloride, Cl", "heat_of_reaction_kj_per_mol": -114}
{"reaction": "COCC(Cc1ccc(Cl)cc1)OC(C)=O + nitric acid, O[N+](=O)[O-] = COCC(Cc1ccc(Cl)cc1[N+](=O)[O-])OC(C)=O + water, O", "heat_of_reaction_kj_per_mol": -111}
{"reaction": "COCC(Cc1ccc(Cl)cc1)OC(C)=O + methane, C = CCc1ccc(Cl)cc1 + COCCOC(C)=O", "heat_of_reaction_kj_per_mol": 31}
{"reaction": "Nc1cncnn1 + chlorine, ClCl = Nc1cnc(Cl)nn1 + hydrogen chloride, Cl", "heat_of_reaction_kj_per_mol": -116}
{"reaction": "Nc1cncnn1 + nitric acid, O[N+](=O)[O-] = Nc1cnc([N+](=O)[O-])nn1 + water, O", "heat_of_reaction_kj_per_mol": -95}
{"reaction": "Nc1cncnn1 + chlorine, ClCl = Nc1nncnc1Cl + hydrogen chloride, Cl", "heat_of_reaction_kj_per_mol": -133}
{"reaction": "Nc1cncnn1 + nitric acid, O[N+](=O)[O-] = Nc1nncnc1[N+](=O)[O-] + water, O", "heat_of_reaction_kj_per_mol": -113}
{"reaction": "C#CCC(=O)Nc1cccc(SC)c1 + chlorine, ClCl = C#CCC(=O)Nc1cc(SC)ccc1Cl + hydrogen chloride, Cl", "heat_of_reaction_kj_per_mol": -125}
{"reaction": "C#CCC(=O)Nc1cccc(SC)c1 + nitric acid, O[N+](=O)[O-] = C#CCC(=O)Nc1cc(SC)cc([N+](=O)[O-])c1 + water, O", "heat_of_reaction_kj_per_mol": -126}
{"reaction": "C#CCC(=O)Nc1cccc(SC)c1 + nitric acid, O[N+](=O)[O-] = C#CCC(=O)Nc1ccc([N+](=O)[O-])c(SC)c1 + water, O", "heat_of_reaction_kj_per_mol": -103}
{"reaction": "C#CCC(=O)Nc1cccc(SC)c1 + methane, C = ethylacetylene, C#CCC + CSc1cccc(NC=O)c1", "heat_of_reaction_kj_per_mol": 38}
{"reaction": "C#CCC(=O)Nc1cccc(SC)c1 + water, O = carboxymethylacetylene, C#CCC(=O)O + CSc1cccc(N)c1", "heat_of_reaction_kj_per_mol": 29}
{"reaction": "C#CCC(=O)Nc1cccc(SC)c1 + hydrogen peroxide, OO = C#CCC(=O)Nc1cccc(S(C)=O)c1 + water, O", "heat_of_reaction_kj_per_mol": -212}
{"reaction": "C#CCC(=O)Nc1cccc(SC)c1 + chlorine, ClCl = C#CC(Cl)C(=O)Nc1cccc(SC)c1 + hydrogen chloride, Cl", "heat_of_reaction_kj_per_mol": -93}
{"reaction": "C#CCC(=O)Nc1cccc(SC)c1 + chlorine, ClCl = C#CCC(=O)Nc1ccc(Cl)c(SC)c1 + hydrogen chloride, Cl", "heat_of_reaction_kj_per_mol": -112}